One bond to hydrogen stretched or pressed, computed positions (Å) and forces (kJ/mol/Å, ±0.9). Atoms in the order of the SMILES, hydrogens last

molecule,bond,relaxed length (Å),length (Å),"force on H, away from its neighbour (kJ/mol/Å)",energy above the relaxed shape (kJ/mol)
CC(C)(C)[C@H]1CC[C@@H](C#N)CC1,C1–H15,1.091,1.003,361.0,14.7
C=C(C)[C@@](O)(CN(C)C)OC,C1–H12,1.080,1.294,-414.2,54.5
FC[C@@H]1C[C@H]1[C@H]1CO1,C2–H10,1.091,1.419,-420.0,93.8
C#CC(=C)CO/C=C\C#CC,C11–H20,1.089,0.958,619.6,35.6

## CC(C)(C)[C@H]1CC[C@@H](C#N)CC1

31
positions, forces
C -1.772 2.001 -0.383 246.1 130.5 -192.4
C -0.398 1.576 0.143 6.1 6.4 -6.2
C 0.678 2.109 -0.804 2.6 -0.6 2.1
C -0.209 2.221 1.518 -2.2 0.5 -2.3
C -0.348 0.034 0.280 -0.1 -2.3 -1.6
C -0.616 -0.712 -1.031 0.9 0.3 1.8
C -0.674 -2.222 -0.820 -0.8 -0.6 -0.3
C 0.612 -2.755 -0.180 2.3 0.3 -1.3
C 1.738 -2.621 -1.115 -3.6 -0.5 2.3
N 2.620 -2.490 -1.851 2.3 0.6 -1.7
C 0.909 -1.996 1.118 3.1 -1.8 1.0
C 0.957 -0.489 0.890 -0.4 -1.9 -0.7
H -1.932 1.683 -1.412 5.4 3.8 -3.2
H -1.860 3.088 -0.358 5.5 1.6 -4.7
H -2.507 1.619 0.182 -263.3 -138.3 204.7
H 0.609 3.196 -0.864 -0.4 -0.7 0.2
H 1.680 1.861 -0.456 0.2 0.6 -0.9
H 0.560 1.715 -1.813 -0.1 -0.4 0.1
H -0.381 3.296 1.451 0.3 -0.3 0.1
H -0.916 1.813 2.242 0.3 0.2 0.8
H 0.799 2.076 1.903 0.6 -0.4 1.0
H -1.157 -0.231 0.975 -1.5 -0.6 0.9
H -1.556 -0.388 -1.475 -0.3 0.1 -0.4
H 0.175 -0.485 -1.750 0.0 0.3 -1.0
H -0.860 -2.733 -1.765 0.1 0.5 0.4
H -1.500 -2.467 -0.148 -0.1 -0.2 0.2
H 0.503 -3.820 0.032 -0.1 0.3 0.3
H 0.113 -2.236 1.827 -0.9 0.0 0.4
H 1.847 -2.349 1.549 -2.7 1.7 -1.2
H 1.162 -0.001 1.842 0.2 0.5 0.3
H 1.792 -0.258 0.223 0.4 0.5 0.7

## C=C(C)[C@@](O)(CN(C)C)OC

28
positions, forces
C -0.942 1.719 -2.228 -331.5 -163.5 -12.8
C -0.071 1.441 -1.260 -23.2 -11.0 -1.2
C 1.283 2.085 -1.180 -2.0 1.9 -4.7
C -0.392 0.441 -0.168 -4.0 -3.4 4.7
O -1.707 0.004 -0.290 0.2 -5.8 7.1
C 0.539 -0.780 -0.243 0.8 -3.8 -1.9
N -0.024 -1.904 0.498 0.7 2.5 -2.3
C 0.324 -3.174 -0.120 0.0 -1.1 -0.3
C 0.387 -1.899 1.898 -1.1 -1.0 0.5
O -0.161 1.024 1.110 1.3 -0.3 -0.4
C -1.013 2.120 1.397 0.9 1.7 0.5
H -2.102 1.146 -2.266 371.4 183.0 12.9
H -0.692 2.432 -3.003 -14.3 -3.2 -4.7
H 2.078 1.344 -1.273 0.4 -0.6 -0.1
H 1.422 2.580 -0.219 -0.8 0.4 0.2
H 1.404 2.815 -1.977 0.8 0.2 0.7
H -1.690 -0.886 0.105 1.2 2.4 -0.1
H 0.608 -1.062 -1.294 -0.1 1.0 1.7
H 1.539 -0.510 0.113 -0.2 -0.1 -0.1
H -0.042 -3.200 -1.145 0.6 0.7 0.5
H 1.409 -3.349 -0.129 -0.1 0.3 -0.2
H -0.145 -3.984 0.435 -0.4 -0.6 0.5
H 1.471 -2.052 1.998 0.0 0.2 0.1
H -0.125 -2.704 2.423 0.7 0.4 0.1
H 0.124 -0.950 2.352 0.3 0.3 0.3
H -2.060 1.825 1.348 -0.9 -0.2 -0.5
H -0.768 2.441 2.406 -0.4 -0.4 -1.1
H -0.846 2.947 0.703 -0.1 -0.4 0.7

## FC[C@@H]1C[C@H]1[C@H]1CO1

17
positions, forces
F 0.996 -2.480 -2.148 20.7 40.7 23.0
C 1.430 -1.528 -1.230 132.6 223.8 -201.0
C 0.281 -0.994 -0.448 18.2 33.7 -29.8
C -0.591 0.065 -1.061 -3.1 1.2 2.5
C 0.356 0.428 0.041 -0.7 1.1 0.9
C -0.169 0.749 1.397 -3.5 2.1 1.5
C -1.308 1.645 1.589 2.1 -3.4 0.0
O -1.459 0.225 1.708 -0.8 1.5 0.2
H 2.165 -2.015 -0.590 16.9 17.7 -19.5
H 2.063 -0.492 -1.964 -186.2 -304.4 221.6
H -0.215 -1.693 0.210 2.8 -8.1 0.1
H -1.641 0.026 -0.814 0.0 0.2 0.7
H -0.350 0.393 -2.061 1.5 -2.4 0.8
H 1.240 0.988 -0.236 -0.3 -3.3 -0.3
H 0.543 0.657 2.211 0.3 -0.2 -0.6
H -1.779 2.076 0.714 -0.4 -0.1 0.0
H -1.416 2.192 2.516 0.1 -0.2 -0.1

## C#CC(=C)CO/C=C\C#CC

21
positions, forces
C 2.450 -2.669 3.266 -2.9 4.5 -4.4
C 1.878 -1.913 2.516 2.1 -4.0 4.2
C 1.162 -1.089 1.593 1.3 -3.4 -1.3
C 1.258 0.244 1.599 -2.8 5.0 -1.6
C 0.289 -1.845 0.621 -0.8 -1.3 0.5
O -0.329 -1.000 -0.327 -0.8 0.2 1.5
C 0.462 -0.644 -1.365 1.4 1.4 -3.4
C 0.184 0.407 -2.147 1.2 -3.4 1.7
C -0.913 1.284 -1.931 0.7 -0.2 -0.5
C -1.834 2.046 -1.754 5.2 -5.6 7.1
C -2.952 2.957 -1.534 158.4 -251.7 508.7
H 2.967 -3.310 3.936 0.5 -1.1 0.9
H 0.698 0.839 0.892 1.7 -1.3 1.9
H 1.891 0.745 2.315 0.3 0.1 -0.1
H -0.515 -2.343 1.161 0.9 0.3 -0.4
H 0.882 -2.615 0.118 -0.7 1.1 0.7
H 1.326 -1.275 -1.547 -0.8 0.7 0.1
H 0.840 0.589 -2.985 0.1 0.6 -0.7
H -2.681 3.743 -0.831 2.7 -5.5 8.4
H -3.219 3.370 -2.356 -171.6 267.0 -532.1
H -3.809 2.421 -1.129 4.0 -3.4 8.7